## Electron affinities of radicals (computed, isolated molecules, 298.15 K, ±0.4 kcal/mol)

radical	anion	electron affinity (kcal/mol)
CSC1CC[N]CC1	CSC1CC[N-]CC1	23.5
O=CC1=NN=N[N]1	O=Cc1nnn[n-]1	108.8